Vibrations, calculated (gas phase, harmonic)

O[C@H](CC(F)(F)F)c1cccs1, C7H7F3OS:

Vibrational wavenumbers, cm⁻¹: 26, 36, 63, 143, 169, 177, 279, 304, 333, 372, 405, 467, 535, 543, 570, 602, 638, 669, 688, 717, 765, 850, 864, 871, 919, 936, 1045, 1059, 1064, 1099, 1118, 1186, 1219, 1249, 1279, 1289, 1313, 1352, 1388, 1418, 1437, 1479, 1485, 1582, 3031, 3082, 3141, 3209, 3227, 3255, 3829
Zero-point energy: 84.0 kcal/mol
Entropy at 298.15 K (vibrations below 60 cm^-1 counted as 60): 442.4 J/(mol K)
Rotational constants (GHz): 1.346, 0.556, 0.497

O[C@H](CC(F)F)C(F)F, C4H6F4O:

Vibrational wavenumbers, cm⁻¹: 53, 74, 110, 127, 213, 311, 353, 378, 383, 468, 516, 547, 577, 629, 872, 979, 1062, 1096, 1124, 1132, 1145, 1157, 1183, 1232, 1293, 1318, 1351, 1386, 1407, 1431, 1439, 1474, 1478, 3047, 3070, 3105, 3124, 3140, 3837
Zero-point energy: 68.1 kcal/mol
Entropy at 298.15 K (vibrations below 60 cm^-1 counted as 60): 399.5 J/(mol K)
Rotational constants (GHz): 3.053, 0.790, 0.724

O[C@H](CC(F)F)c1ccc(C(F)(F)F)cc1, C10H9F5O:

Vibrational wavenumbers, cm⁻¹: 4, 32, 41, 49, 98, 117, 149, 181, 221, 257, 291, 324, 361, 402, 405, 413, 452, 486, 536, 547, 575, 586, 616, 643, 668, 760, 773, 837, 857, 863, 898, 972, 982, 998, 1037, 1074, 1091, 1102, 1120, 1136, 1154, 1179, 1201, 1208, 1222, 1234, 1289, 1317, 1329, 1340, 1359, 1390, 1402, 1420, 1445, 1454, 1472, 1558, 1632, 1669, 3033, 3068, 3122, 3140, 3178, 3195, 3210, 3215, 3835
Zero-point energy: 113.3 kcal/mol
Entropy at 298.15 K (vibrations below 60 cm^-1 counted as 60): 512.0 J/(mol K)
Rotational constants (GHz): 1.461, 0.181, 0.178

O[C@H](CC(F)F)c1ccccc1, C9H10F2O:

Vibrational wavenumbers, cm⁻¹: 30, 54, 77, 100, 182, 218, 263, 306, 355, 380, 410, 471, 542, 549, 579, 627, 634, 713, 774, 826, 864, 895, 935, 972, 992, 1009, 1018, 1048, 1075, 1089, 1107, 1130, 1154, 1174, 1196, 1223, 1233, 1288, 1315, 1326, 1350, 1396, 1401, 1422, 1448, 1472, 1490, 1532, 1635, 1654, 3029, 3068, 3121, 3139, 3171, 3182, 3191, 3199, 3209, 3835
Zero-point energy: 110.2 kcal/mol
Entropy at 298.15 K (vibrations below 60 cm^-1 counted as 60): 437.7 J/(mol K)
Rotational constants (GHz): 2.158, 0.430, 0.416

O[C@H](CC(F)F)c1ccncc1, C8H9F2NO:

Vibrational wavenumbers, cm⁻¹: 30, 52, 77, 102, 182, 222, 257, 312, 352, 383, 386, 473, 540, 559, 586, 632, 676, 760, 832, 836, 893, 902, 973, 986, 1007, 1008, 1075, 1088, 1096, 1110, 1133, 1154, 1222, 1230, 1243, 1263, 1298, 1318, 1348, 1394, 1404, 1421, 1444, 1449, 1472, 1530, 1613, 1648, 3034, 3067, 3122, 3140, 3171, 3175, 3188, 3206, 3835
Zero-point energy: 102.8 kcal/mol
Entropy at 298.15 K (vibrations below 60 cm^-1 counted as 60): 436.2 J/(mol K)
Rotational constants (GHz): 2.195, 0.430, 0.414

O[C@H](CC1CCC1)c1ccco1, C10H14O2:

Vibrational wavenumbers, cm⁻¹: 40, 48, 80, 87, 152, 186, 194, 295, 313, 346, 410, 445, 519, 609, 622, 667, 747, 762, 784, 808, 830, 870, 881, 899, 911, 937, 946, 968, 978, 1001, 1030, 1061, 1088, 1115, 1135, 1157, 1176, 1200, 1216, 1231, 1252, 1258, 1264, 1266, 1276, 1291, 1310, 1331, 1370, 1396, 1411, 1457, 1481, 1484, 1491, 1518, 1549, 1642, 2992, 3028, 3043, 3049, 3068, 3072, 3086, 3112, 3113, 3131, 3260, 3271, 3293, 3832
Zero-point energy: 140.3 kcal/mol
Entropy at 298.15 K (vibrations below 60 cm^-1 counted as 60): 445.7 J/(mol K)
Rotational constants (GHz): 2.739, 0.416, 0.391